# Bond dissociation enthalpies, computed (gas phase, 298.15 K, some bonds left out, machine-learned potential, ±1.9 kJ/mol)

## COCCC(=S)CF

bond: radicals formed, bond dissociation enthalpy (kJ/mol)
- C-O: [CH3] + [O]CCC(=S)CF, 353.9
- C-O: C[O] + [CH2]CC(=S)CF, 358.5
- C-C: [CH2]OC + [CH2]C(=S)CF, 280.6
- C-C: [CH2]COC + FC[C]=S, 353.8
- C-C: COCC[C]=S + [CH2]F, 354.1
- C-F: [CH2]C(=S)CCOC + [F], 385.1
- C-H: [CH2]OCCC(=S)CF + [H], 403.8
- C-H: CO[CH]CC(=S)CF + [H], 394.4
- C-H: COC[CH]C(=S)CF + [H], 343.3
- C-H: COCCC(=S)[CH]F + [H], 324.2

## CC(C)(O)CCN

- C-C: [CH3] + C[C](O)CCN, 349.9
- C-O: C[C](C)CCN + [OH], 413.7
- C-C: C[C](C)O + [CH2]CN, 369.1
- C-C: [CH2]C(C)(C)O + [CH2]N, 356.7
- C-N: [CH2]CC(C)(C)O + [NH2], 366.8
- C-H: [CH2]C(C)(O)CCN + [H], 431.3
- O-H: CC(C)([O])CCN + [H], 452.2
- C-H: CC(C)(O)[CH]CN + [H], 421.5
- C-H: CC(C)(O)C[CH]N + [H], 384.9
- N-H: CC(C)(O)CC[NH] + [H], 420.0

## ClC1CC1

- C-Cl: [Cl] + [CH]1CC1, 383.8
- C-H: Cl[C]1CC1 + [H], 440.3
- C-H: ClC1[CH]C1 + [H], 452.5

## CC(=O)S(C)(=O)=O

- C-S: C[C]=O + C[S](=O)=O, 247.8
- C-S: CC(=O)[S](=O)=O + [CH3], 290.4
- C-H: [CH2]C(=O)S(C)(=O)=O + [H], 405.3
- C-H: [CH2]S(=O)(=O)C(C)=O + [H], 439.8

## C=CC(C=O)OC(C)=O

- C-C: [CH]=C + CC(=O)O[CH]C=O, 374.4
- C-C: C=C[CH]OC(C)=O + [CH]=O, 274.1
- C-O: C=C[CH]C=O + CC([O])=O, 281.7
- C-O: C=CC([O])C=O + C[C]=O, 416.4
- C-C: C=CC(C=O)O[C]=O + [CH3], 400.4
- C-H: [CH]=CC(C=O)OC(C)=O + [H], 466.9
- C-H: C=[C]C(C=O)OC(C)=O + [H], 461.7
- C-H: C=C[C](C=O)OC(C)=O + [H], 327.4
- C-H: C=CC([C]=O)OC(C)=O + [H], 375.4
- C-H: [CH2]C(=O)OC(C=C)C=O + [H], 413.2

## FC=CC1CC1

- C-F: [F] + [CH]=CC1CC1, 519.4
- C-C: [CH]=CF + [CH]1CC1, 478.3
- C-H: F[C]=CC1CC1 + [H], 477.2
- C-H: FC=[C]C1CC1 + [H], 462.0
- C-H: FC=C[C]1CC1 + [H], 403.6
- C-H: FC=CC1[CH]C1 + [H], 461.0

## c1nc2nnncc2o1

- C-H: [c]1nc2nnncc2o1 + [H], 499.0
- C-H: [c]1nnnc2ncoc12 + [H], 450.8

## OCC1NC1C(F)F

- C-O: [OH] + [CH2]C1NC1C(F)F, 396.2
- C-C: [CH2]O + FC(F)C1[CH]N1, 396.5
- C-C: OCC1[CH]N1 + F[CH]F, 423.4
- C-F: OCC1NC1[CH]F + [F], 492.1
- O-H: [O]CC1NC1C(F)F + [H], 445.1
- C-H: O[CH]C1NC1C(F)F + [H], 387.4
- C-H: OC[C]1NC1C(F)F + [H], 439.4
- N-H: OCC1[N]C1C(F)F + [H], 410.0
- C-H: OCC1N[C]1C(F)F + [H], 444.6
- C-H: OCC1NC1[C](F)F + [H], 419.9